**Calculated deprotonation enthalpies (isolated molecules, 298.15 K, ±0.5 kcal/mol)**

CC#CC(C=O)C=Cc1ccco1

| ion formed | atom | deprotonation enthalpy (kcal/mol) |
| --- | --- | --- |
| CC#C[C-](C=O)C=Cc1ccco1 | C | 331.9 |

CC#CC=CC(C=O)[Si](C)(C)C

| ion formed | atom | deprotonation enthalpy (kcal/mol) |
| --- | --- | --- |
| CC#CC=C[C-](C=O)[Si](C)(C)C | C | 342.8 |

CC(=O)C(C=O)C=CC(C)(C)C

| ion formed | atom | deprotonation enthalpy (kcal/mol) |
| --- | --- | --- |
| CC(=O)[C-](C=O)C=CC(C)(C)C | C | 331.0 |
| [CH2-]C(=O)C(C=O)C=CC(C)(C)C | C | 354.9 |

CC(=O)C=CC(C=O)C(C)(C)C

| ion formed | atom | deprotonation enthalpy (kcal/mol) |
| --- | --- | --- |
| CC(=O)C=C[C-](C=O)C(C)(C)C | C | 334.0 |
| [CH2-]C(=O)C=CC(C=O)C(C)(C)C | C | 357.9 |

CC(=O)C=CC(C=O)c1ccc(Cl)cc1

| ion formed | atom | deprotonation enthalpy (kcal/mol) |
| --- | --- | --- |
| CC(=O)C=C[C-](C=O)c1ccc(Cl)cc1 | C | 321.7 |
| [CH2-]C(=O)C=CC(C=O)c1ccc(Cl)cc1 | C | 351.1 |

CC(=O)CC(C=O)C=CC(F)F

| ion formed | atom | deprotonation enthalpy (kcal/mol) |
| --- | --- | --- |
| CC(=O)C[C-](C=O)C=CC(F)F | C | 329.6 |
| CC(=O)[CH-]C(C=O)C=CC(F)F | C | 350.8 |
| [CH2-]C(=O)CC(C=O)C=CC(F)F | C | 352.1 |

CC(=O)CC(C=O)C=CN

| ion formed | atom | deprotonation enthalpy (kcal/mol) |
| --- | --- | --- |
| CC(=O)C[C-](C=O)C=CN | C | 349.5 |
| CC(=O)[CH-]C(C=O)C=CN | C | 354.8 |
| [CH2-]C(=O)CC(C=O)C=CN | C | 355.6 |
| CC(=O)CC(C=O)C=C[NH-] | N | 361.1 |

CC(=O)CC(C=O)C=COc1ccccc1

| ion formed | atom | deprotonation enthalpy (kcal/mol) |
| --- | --- | --- |
| CC(=O)C[C-](C=O)C=COc1ccccc1 | C | 342.1 |
| CC(=O)[CH-]C(C=O)C=COc1ccccc1 | C | 351.1 |
| [CH2-]C(=O)CC(C=O)C=COc1ccccc1 | C | 355.2 |